Proton affinity by substituent (computed, isolated molecules, 298.15 K, ±0.02 eV)

substituent: molecule; product; proton affinity (eV)
nitro: C=Cc1cccc(NC[N+](=O)[O-])c1; C=Cc1cccc([NH2+]C[N+](=O)[O-])c1; 8.766
cyano: C=Cc1cccc(NCC#N)c1; C=Cc1cccc([NH2+]CC#N)c1; 8.936
fluoro: C=Cc1cccc(NCF)c1; C=Cc1cccc([NH2+]CF)c1; 8.995
bromo: C=Cc1cccc(NCBr)c1; C=Cc1cccc([NH2+]CBr)c1; 9.027
trifluoromethyl: C=Cc1cccc(NCC(F)(F)F)c1; C=Cc1cccc([NH2+]CC(F)(F)F)c1; 9.113
methylsulfonyl: C=Cc1cccc(NCS(C)(=O)=O)c1; C=Cc1cccc([NH2+]CS(C)(=O)=O)c1; 9.149
mercapto: C=Cc1cccc(NCS)c1; C=Cc1cccc([NH2+]CS)c1; 9.344
methylthio: C=Cc1cccc(NCSC)c1; C=Cc1cccc([NH2+]CSC)c1; 9.386
acetoxy: C=Cc1cccc(NCOC(C)=O)c1; C=Cc1cccc([NH2+]COC(C)=O)c1; 9.401
H: C=Cc1cccc(NC)c1; C=Cc1cccc([NH2+]C)c1; 9.484
methoxycarbonyl: C=Cc1cccc(NCC(=O)OC)c1; C=Cc1cccc([NH2+]CC(=O)OC)c1; 9.538
carbamoyl: C=Cc1cccc(NCC(N)=O)c1; C=Cc1cccc([NH2+]CC(N)=O)c1; 9.600
amino: C=Cc1cccc(NCN)c1; C=Cc1cccc([NH2+]CN)c1; 9.661
dimethylamino: C=Cc1cccc(NCN(C)C)c1; C=Cc1cccc([NH2+]CN(C)C)c1; 9.669
isopropyl: C=Cc1cccc(NCC(C)C)c1; C=Cc1cccc([NH2+]CC(C)C)c1; 9.676
cyclopropyl: C=Cc1cccc(NCC2CC2)c1; C=Cc1cccc([NH2+]CC2CC2)c1; 9.692
hydroxymethyl: C=Cc1cccc(NCCO)c1; C=Cc1cccc([NH2+]CCO)c1; 9.742
tert-butyl: C=Cc1cccc(NCC(C)(C)C)c1; C=Cc1cccc([NH2+]CC(C)(C)C)c1; 9.745
benzyl: C=Cc1cccc(NCCc2ccccc2)c1; C=Cc1cccc([NH2+]CCc2ccccc2)c1; 9.778
aminomethyl: C=Cc1cccc(NCCN)c1; C=Cc1cccc([NH2+]CCN)c1; 9.883